Computed bond lengths and angles (gas phase, atoms numbered as in the SMILES, hydrogens last)

CN(C)C[C@@H](F)Br:

bond	length (Å)
C1-N2	1.454
N2-C3	1.456
N2-C4	1.452
C4-C5	1.510
C5-F6	1.364
C5-Br7	1.945
C1-H8	1.088
C1-H9	1.100
C1-H10	1.088
C3-H11	1.085
C3-H12	1.088
C3-H13	1.100
C4-H14	1.099
C4-H15	1.089
C5-H16	1.085

angle	value (degrees)
C1-N2-C3	109.6
C1-N2-C4	110.6
C3-N2-C4	112.3
N2-C4-C5	111.3
C4-C5-F6	111.7
C4-C5-Br7	109.8
F6-C5-Br7	107.9

N#CCC#COc1ccccc1:

bond	length (Å)
N1#C2	1.155
C2-C3	1.468
C3-C4	1.463
C4#C5	1.201
C5-O6	1.302
O6-C7	1.398
C7:C8	1.383
C8:C9	1.393
C9:C10	1.388
C10:C11	1.393
C11:C12	1.388
C12:C7	1.386
C3-H13	1.090
C3-H14	1.090
C8-H15	1.080
C9-H16	1.080
C10-H17	1.080
C11-H18	1.080
C12-H19	1.080

angle	value (degrees)
N1-C2-C3	179.8
C2-C3-C4	111.3
C3-C4-C5	178.4
C4-C5-O6	177.6
C5-O6-C7	117.3
O6-C7-C8	122.7
O6-C7-C12	115.1
C8-C7-C12	122.3
C7-C8-C9	118.2
C8-C9-C10	120.7
C9-C10-C11	119.7
C10-C11-C12	120.4
C11-C12-C7	118.7

O=CC[C@@H](CO)C(F)(F)F:

bond	length (Å)
O1=C2	1.208
C2-C3	1.503
C3-C4	1.523
C4-C5	1.532
C5-O6	1.411
C4-C7	1.508
C7-F8	1.339
C7-F9	1.338
C7-F10	1.341
C2-H11	1.102
C3-H12	1.094
C3-H13	1.092
C4-H14	1.092
C5-H15	1.089
C5-H16	1.091
O6-H17	0.961

angle	value (degrees)
O1-C2-C3	124.7
C2-C3-C4	113.1
C3-C4-C5	111.9
C3-C4-C7	110.6
C5-C4-C7	110.1
C4-C5-O6	112.0
C4-C7-F8	111.7
C4-C7-F9	111.6
C4-C7-F10	112.1
F8-C7-F9	107.1
F8-C7-F10	106.9
F9-C7-F10	107.1

C=CC[C@@H](O)[C@@H](O)CC(=O)O:

bond	length (Å)
C1=C2	1.335
C2-C3	1.501
C3-C4	1.517
C4-O5	1.422
C4-C6	1.519
C6-O7	1.414
C6-C8	1.521
C8-C9	1.500
C9=O10	1.209
C9-O11	1.343
C1-H12	1.082
C1-H13	1.080
C2-H14	1.084
C3-H15	1.092
C3-H16	1.094
C4-H17	1.097
O5-H18	0.961
C6-H19	1.096
O7-H20	0.964
C8-H21	1.093
C8-H22	1.088
O11-H23	0.966

angle	value (degrees)
C1-C2-C3	126.4
C2-C3-C4	114.5
C3-C4-O5	111.6
C3-C4-C6	111.4
O5-C4-C6	106.3
C4-C6-O7	106.8
C4-C6-C8	110.9
O7-C6-C8	111.4
C6-C8-C9	111.8
C8-C9-O10	125.5
C8-C9-O11	112.4
O10-C9-O11	122.0

O=C(N[C@@]12CCC[C@@H]1c1nnsc1O2)N(CO)c1ccccn1:

bond	length (Å)
O1=C2	1.221
C2-N3	1.357
N3-C4	1.420
C4-C5	1.525
C5-C6	1.526
C6-C7	1.528
C7-C8	1.537
C8-C9	1.490
C9:N10	1.347
N10:N11	1.287
N11:S12	1.733
S12:C13	1.685
C13-O14	1.337
C2-N15	1.403
N15-C16	1.454
C16-O17	1.401
N15-C18	1.405
C18:C19	1.403
C19:C20	1.382
C20:C21	1.392
C21:C22	1.382
C22:N23	1.338
C8-C4	1.576
C13:C9	1.363
N23:C18	1.333
O14-C4	1.491
N3-H24	1.015
C5-H25	1.092
C5-H26	1.088
C6-H27	1.088
C6-H28	1.091
C7-H29	1.088
C7-H30	1.092
C8-H31	1.087
C16-H32	1.086
C16-H33	1.085
O17-H34	0.963
C19-H35	1.078
C20-H36	1.081
C21-H37	1.079
C22-H38	1.082

angle	value (degrees)
O1-C2-N3	123.4
O1-C2-N15	119.6
N3-C2-N15	117.0
C2-N3-C4	121.0
N3-C4-C5	111.2
N3-C4-C8	116.5
N3-C4-O14	108.3
C5-C4-C8	105.9
C5-C4-O14	107.6
C8-C4-O14	107.0
C4-C5-C6	104.2
C5-C6-C7	102.5
C6-C7-C8	103.9
C7-C8-C9	113.8

O=C(N[C@@]12CCC[C@H]1c1nnsc1O2)N(CO)c1ccccn1:

bond	length (Å)
O1=C2	1.221
C2-N3	1.362
N3-C4	1.438
C4-C5	1.508
C5-C6	1.564
C6-C7	1.569
C7-C8	1.517
C8-C9	1.499
C9:N10	1.344
N10:N11	1.293
N11:S12	1.723
S12:C13	1.682
C13-O14	1.354
C2-N15	1.406
N15-C16	1.453
C16-O17	1.402
N15-C18	1.411
C18:C19	1.401
C19:C20	1.384
C20:C21	1.391
C21:C22	1.383
C22:N23	1.338
C8-C4	1.532
C13:C9	1.380
N23:C18	1.332
O14-C4	1.482
N3-H24	1.022
C5-H25	1.088
C5-H26	1.083
C6-H27	1.088
C6-H28	1.087
C7-H29	1.087
C7-H30	1.087
C8-H31	1.096
C16-H32	1.085
C16-H33	1.087
O17-H34	0.964
C19-H35	1.078
C20-H36	1.081
C21-H37	1.079
C22-H38	1.082

angle	value (degrees)
O1-C2-N3	124.8
O1-C2-N15	119.6
N3-C2-N15	115.5
C2-N3-C4	121.2
N3-C4-C5	112.3
N3-C4-C8	108.9
N3-C4-O14	107.4
C5-C4-C8	102.3
C5-C4-O14	121.3
C8-C4-O14	103.7
C4-C5-C6	100.0
C5-C6-C7	108.2
C6-C7-C8	100.8
C7-C8-C9	135.4